Geometry (computed, isolated molecules, Å, at the energy minimum):

C[Si](C)(C)c1ccnc(/N=C/[C@H]2CC[C@@H]2OC(F)(F)F)c1C=O, C15H19F3N2O2Si

42
C[Si](C)(C)c1ccnc(/N=C/[C@H]2CC[C@@H]2OC(F)(F)F)c1C=O
H -1.8535 4.2204 0.9405
C 3.2797 -2.1134 -3.1123
N 0.9769 -0.7397 -1.0263
H -5.1706 1.5863 0.8291
C 3.6986 -1.7814 -1.0493
H -3.6876 1.5188 3.8238
N -1.0924 -0.3986 -2.0953
H 0.3248 -2.3592 -2.1243
H -3.8329 1.2275 -1.0597
C -2.3148 0.1271 -2.0672
H 3.2418 -2.8652 -3.8941
C -2.8269 0.8411 -0.9891
H 1.1814 0.2553 1.1256
H -4.5730 3.0936 0.1234
C 3.5319 -2.1932 1.2566
H -2.9154 -0.0270 -2.9553
H -3.5031 0.0497 2.8745
H 2.9774 -1.1489 -3.5152
H 3.5140 -0.7298 -0.8409
H 5.3006 -1.2435 -2.5286
C -0.3323 -0.2111 -1.0155
F 4.1347 -2.8399 2.2382
H -0.9817 3.5533 2.3285
C 4.5757 -2.0110 -2.2754
O -0.1291 1.2821 2.2572
O 4.1967 -2.4352 0.1218
H -5.0557 3.0388 1.8124
H -2.0845 0.7995 3.6192
H 2.5009 -3.4977 -1.6125
C -3.0295 1.0010 3.1229
Si -2.8257 2.0463 1.5916
C -1.9630 3.6745 1.8791
C 1.1563 -1.8385 -1.6449
C -2.0498 1.0589 0.1505
C 2.5156 -2.4215 -1.7877
C -4.5626 2.4719 1.0199
C -0.7523 0.5122 0.1131
C 0.1818 0.6865 1.2452
H -2.5759 4.2882 2.5428
F 3.4975 -0.8930 1.5706
F 2.2582 -2.6069 1.2059
H 5.0679 -2.9785 -2.1986

Rotational constants (GHz): 0.429, 0.126, 0.105

C[Si](C)(C)c1ccnc(/N=C\[C@H]2CC[C@@H]2OC(F)(F)F)c1C=O, C15H19F3N2O2Si

42
C[Si](C)(C)c1ccnc(/N=C\[C@H]2CC[C@@H]2OC(F)(F)F)c1C=O
H -3.7984 -2.8877 0.7723
C -2.7895 -1.7956 -2.2660
F 5.0040 -1.7921 -0.6129
H -2.2593 -1.0905 -2.9085
H -2.9215 1.9372 -0.2542
C -4.6132 0.3807 -1.3210
H -5.2678 -2.3881 -0.0740
F 3.9624 -1.5795 -2.4867
C -1.1192 2.1538 0.8571
C 4.3878 2.2631 0.0572
H 4.8128 0.2280 0.7300
C 4.1218 0.7623 0.0759
H -3.6427 -2.1746 -2.8328
C 3.9929 -1.1724 -1.2332
C 2.3188 0.0755 1.8169
H -1.1915 3.2338 0.8992
C 3.3668 2.3828 1.2125
H -5.0355 0.9608 -0.4992
H 3.9907 2.6946 -0.8596
H 3.8448 2.3005 2.1876
H 2.0016 1.1922 0.0059
C -2.0193 0.0177 0.1657
H 3.1111 -0.3656 2.4228
H 0.1230 -2.3533 1.5095
H -2.1281 -2.6270 -2.0388
C 2.7672 1.0235 0.7602
C -2.0988 1.4122 0.2077
C 0.0465 0.2909 1.4229
N -0.0514 1.6222 1.4524
H -4.1649 1.0732 -2.0351
C -0.7103 -2.0080 0.8848
O 4.1202 0.1596 -1.2198
H 5.4081 2.5991 0.2148
F 2.8694 -1.5851 -0.6275
H -5.4439 -0.1145 -1.8282
Si -3.4101 -0.9347 -0.7334
N 1.1325 -0.2885 2.1022
C -0.9061 -0.5465 0.8156
O -1.4266 -2.7970 0.3032
H -4.6952 -1.4578 1.3054
C -4.3700 -2.0281 0.4334
H 2.6809 3.2228 1.2156

Rotational constants (GHz): 0.392, 0.135, 0.117